## Bond lengths and angles (calculated, isolated molecules, atoms numbered as in the SMILES, hydrogens last)

### O=C[C@H](Cc1ccc(F)cc1)c1cccs1

bond	length (Å)
O1=C2	1.205
C2-C3	1.517
C3-C4	1.534
C4-C5	1.503
C5:C6	1.395
C6:C7	1.390
C7:C8	1.382
C8-F9	1.344
C8:C10	1.382
C10:C11	1.390
C3-C12	1.499
C12:C13	1.367
C13:C14	1.422
C14:C15	1.364
C15:S16	1.712
C11:C5	1.395
S16:C12	1.724
C2-H17	1.104
C3-H18	1.096
C4-H19	1.090
C4-H20	1.090
C6-H21	1.082
C7-H22	1.080
C10-H23	1.080
C11-H24	1.083
C13-H25	1.080
C14-H26	1.079
C15-H27	1.076

angle	value (degrees)
O1-C2-C3	124.2
C2-C3-C4	111.8
C2-C3-C12	109.7
C4-C3-C12	113.5
C3-C4-C5	111.7
C4-C5-C6	121.2
C4-C5-C11	120.3
C6-C5-C11	118.5
C5-C6-C7	121.2
C6-C7-C8	118.5
C7-C8-F9	118.9
C7-C8-C10	122.2
F9-C8-C10	118.9
C8-C10-C11	118.3

### O=C[C@H](Cc1ccco1)[C@H]1CO1

bond	length (Å)
O1=C2	1.207
C2-C3	1.511
C3-C4	1.527
C4-C5	1.485
C5:C6	1.356
C6:C7	1.434
C7:C8	1.353
C8:O9	1.363
C3-C10	1.509
C10-C11	1.459
C11-O12	1.433
O9:C5	1.365
O12-C10	1.428
C2-H13	1.103
C3-H14	1.095
C4-H15	1.090
C4-H16	1.090
C6-H17	1.076
C7-H18	1.075
C8-H19	1.074
C10-H20	1.087
C11-H21	1.081
C11-H22	1.083

angle	value (degrees)
O1-C2-C3	124.1
C2-C3-C4	112.1
C2-C3-C10	108.8
C4-C3-C10	111.9
C3-C4-C5	111.6
C4-C5-C6	133.9
C4-C5-O9	116.1
C6-C5-O9	109.9
C5-C6-C7	106.5
C6-C7-C8	106.0
C7-C8-O9	110.5
C8-O9-C5	107.0
C3-C10-C11	121.3
C3-C10-O12	116.0

### O=C[C@H](Cc1cccs1)[C@@H]1CO1

bond	length (Å)
O1=C2	1.206
C2-C3	1.509
C3-C4	1.541
C4-C5	1.497
C5:C6	1.368
C6:C7	1.422
C7:C8	1.365
C8:S9	1.711
C3-C10	1.501
C10-C11	1.457
C11-O12	1.434
S9:C5	1.721
O12-C10	1.432
C2-H13	1.107
C3-H14	1.096
C4-H15	1.092
C4-H16	1.089
C6-H17	1.080
C7-H18	1.079
C8-H19	1.076
C10-H20	1.083
C11-H21	1.083
C11-H22	1.081

angle	value (degrees)
O1-C2-C3	124.3
C2-C3-C4	111.2
C2-C3-C10	111.5
C4-C3-C10	112.0
C3-C4-C5	113.6
C4-C5-C6	127.9
C4-C5-S9	121.4
C6-C5-S9	110.6
C5-C6-C7	113.0
C6-C7-C8	112.5
C7-C8-S9	111.4
C8-S9-C5	92.5
C3-C10-C11	121.6
C3-C10-O12	114.5